Conformers, computed (gas phase, atoms numbered as in the SMILES, hydrogens last, machine-learned potential, ±0.4 kJ/mol):

CC(=O)O/C(O)=C/C(=O)C[S@@](C)=O:

| conformer | shape | ΔE (kJ/mol) |
| --- | --- | --- |
| 1 | C1-C2-O4-C5 173°; C2-O4-C5-O6 -74°; O4-C5-O6-H17 -179°; C5-C7-C8-O9 -1°; C7-C8-C10-S11 -66°; hydrogen bond O6-H···O9 1.61 Å | 0.0 |
| 2 | C1-C2-O4-C5 174°; C2-O4-C5-O6 155°; O4-C5-O6-H17 177°; C5-C7-C8-O9 0°; C7-C8-C10-S11 -75°; hydrogen bond O6-H···O9 1.56 Å | 0.8 |
| 3 | C1-C2-O4-C5 174°; C2-O4-C5-O6 153°; O4-C5-O6-H17 177°; C5-C7-C8-O9 0°; C7-C8-C10-S11 -73°; hydrogen bond O6-H···O9 1.56 Å | 0.8 |
| 4 | C1-C2-O4-C5 171°; C2-O4-C5-O6 152°; O4-C5-O6-H17 176°; C5-C7-C8-O9 -1°; C7-C8-C10-S11 -72°; hydrogen bond O6-H···O9 1.57 Å | 0.9 |
| 5 | C1-C2-O4-C5 -173°; C2-O4-C5-O6 71°; O4-C5-O6-H17 179°; C5-C7-C8-O9 0°; C7-C8-C10-S11 61°; hydrogen bond O6-H···O9 1.62 Å | 6.6 |

CC(=O)O/C(O)=C\C(=O)C[S@@](C)=O:

| conformer | shape | ΔE (kJ/mol) |
| --- | --- | --- |
| 1 | C1-C2-O4-C5 -171°; C2-O4-C5-O6 -39°; O4-C5-O6-H17 31°; C5-C7-C8-O9 179°; C7-C8-C10-S11 -81°; hydrogen bond O6-H···O3 1.77 Å | 0.0 |
| 2 | C1-C2-O4-C5 165°; C2-O4-C5-O6 116°; O4-C5-O6-H17 177°; C5-C7-C8-O9 -1°; C7-C8-C10-S11 -63° | 6.4 |
| 3 | C1-C2-O4-C5 -163°; C2-O4-C5-O6 -123°; O4-C5-O6-H17 -172°; C5-C7-C8-O9 1°; C7-C8-C10-S11 -66° | 11.3 |
| 4 | C1-C2-O4-C5 -180°; C2-O4-C5-O6 -14°; O4-C5-O6-H17 13°; C5-C7-C8-O9 6°; C7-C8-C10-S11 -73°; hydrogen bond O6-H···O3 1.71 Å | 13.8 |

CC(=O)O/C(O)=C\C(=O)Cc1ccc(F)cc1:

| conformer | shape | ΔE (kJ/mol) |
| --- | --- | --- |
| 1 | C1-C2-O4-C5 -161°; C2-O4-C5-O6 -124°; O4-C5-O6-H21 7°; C5-C7-C8-O9 3°; C7-C8-C10-C11 60° | 0.0 |
| 2 | C1-C2-O4-C5 179°; C2-O4-C5-O6 11°; O4-C5-O6-H21 -10°; C5-C7-C8-O9 -1°; C7-C8-C10-C11 70°; hydrogen bond O6-H···O3 1.70 Å | 3.5 |
| 3 | C1-C2-O4-C5 -180°; C2-O4-C5-O6 9°; O4-C5-O6-H21 -9°; C5-C7-C8-O9 3°; C7-C8-C10-C11 74°; hydrogen bond O6-H···O3 1.71 Å | 3.5 |

CC(=O)O/C(O)=C/C(=O)Cc1ccco1:

| conformer | shape | ΔE (kJ/mol) |
| --- | --- | --- |
| 1 | C1-C2-O4-C5 -180°; C2-O4-C5-O6 -177°; O4-C5-O6-H19 -180°; C5-C7-C8-O9 0°; C7-C8-C10-C11 20°; hydrogen bond O6-H···O9 1.54 Å | 0.0 |
| 2 | C1-C2-O4-C5 -179°; C2-O4-C5-O6 -179°; O4-C5-O6-H19 -180°; C5-C7-C8-O9 1°; C7-C8-C10-C11 48°; hydrogen bond O6-H···O9 1.57 Å | 1.0 |
| 3 | C1-C2-O4-C5 -176°; C2-O4-C5-O6 -167°; O4-C5-O6-H19 -179°; C5-C7-C8-O9 1°; C7-C8-C10-C11 46°; hydrogen bond O6-H···O9 1.57 Å | 1.2 |
| 4 | C1-C2-O4-C5 -176°; C2-O4-C5-O6 -163°; O4-C5-O6-H19 -178°; C5-C7-C8-O9 1°; C7-C8-C10-C11 52°; hydrogen bond O6-H···O9 1.57 Å | 1.4 |
| 5 | C1-C2-O4-C5 -172°; C2-O4-C5-O6 72°; O4-C5-O6-H19 177°; C5-C7-C8-O9 0°; C7-C8-C10-C11 54°; hydrogen bond O6-H···O9 1.61 Å | 2.0 |

CC(=O)OCC(=O)/C=C(/O)C(C)C:

| conformer | shape | ΔE (kJ/mol) |
| --- | --- | --- |
| 1 | C1-C2-O4-C5 -172°; C2-O4-C5-C6 74°; O4-C5-C6-O7 2°; C5-C6-C8-C9 175°; C8-C9-O10-H20 -1° | 0.0 |
| 2 | C1-C2-O4-C5 -172°; C2-O4-C5-C6 74°; O4-C5-C6-O7 1°; C5-C6-C8-C9 170°; C8-C9-O10-H20 175° | 1.6 |
| 3 | C1-C2-O4-C5 -171°; C2-O4-C5-C6 73°; O4-C5-C6-O7 2°; C5-C6-C8-C9 -174°; C8-C9-O10-H20 -176° | 1.7 |
| 4 | C1-C2-O4-C5 179°; C2-O4-C5-C6 100°; O4-C5-C6-O7 136°; C5-C6-C8-C9 168°; C8-C9-O10-H20 -3° | 3.7 |

CC(=O)OCC(=O)/C=C(\O)C(C)C:

| conformer | shape | ΔE (kJ/mol) |
| --- | --- | --- |
| 1 | C1-C2-O4-C5 172°; C2-O4-C5-C6 -73°; O4-C5-C6-O7 -4°; C5-C6-C8-C9 179°; C8-C9-O10-H20 0°; hydrogen bond O10-H···O7 1.67 Å | 0.0 |
| 2 | C1-C2-O4-C5 -180°; C2-O4-C5-C6 -180°; O4-C5-C6-O7 0°; C5-C6-C8-C9 180°; C8-C9-O10-H20 0°; hydrogen bond O10-H···O7 1.66 Å | 8.7 |